Computed conformers (isolated molecules, atoms numbered as in the SMILES, hydrogens last, from a machine-learned potential, ±0.1 kcal/mol)

**C=C/C=C/C=C/C(F)(F)F**

{"conformer": "1", "shape": "C1-C2-C3-C4 -180°; C3-C4-C5-C6 -180°; C5-C6-C7-F8 -121°", "energy_above_the_lowest_kcal_per_mol": 0.00}
{"conformer": "2", "shape": "C1-C2-C3-C4 180°; C3-C4-C5-C6 -28°; C5-C6-C7-F8 -120°", "energy_above_the_lowest_kcal_per_mol": 3.05}
{"conformer": "3", "shape": "C1-C2-C3-C4 -30°; C3-C4-C5-C6 179°; C5-C6-C7-F8 118°", "energy_above_the_lowest_kcal_per_mol": 3.08}
{"conformer": "4", "shape": "C1-C2-C3-C4 -31°; C3-C4-C5-C6 -30°; C5-C6-C7-F8 0°", "energy_above_the_lowest_kcal_per_mol": 6.05}

**C=C/C=C\C=C/C(F)(F)F**

{"conformer": "1", "shape": "C1-C2-C3-C4 -180°; C3-C4-C5-C6 -180°; C5-C6-C7-F8 0°", "energy_above_the_lowest_kcal_per_mol": 0.00}
{"conformer": "2", "shape": "C1-C2-C3-C4 -42°; C3-C4-C5-C6 170°; C5-C6-C7-F8 -54°", "energy_above_the_lowest_kcal_per_mol": 2.17}
{"conformer": "3", "shape": "C1-C2-C3-C4 178°; C3-C4-C5-C6 -58°; C5-C6-C7-F8 -135°", "energy_above_the_lowest_kcal_per_mol": 3.62}
{"conformer": "4", "shape": "C1-C2-C3-C4 -45°; C3-C4-C5-C6 -61°; C5-C6-C7-F8 -134°", "energy_above_the_lowest_kcal_per_mol": 7.80}

**C=Cc1ccc(OC(C)=O)nn1**

{"conformer": "1", "shape": "C1-C2-C3-C4 0°; C5-C6-O7-C8 -59°; C6-O7-C8-C9 -180°", "energy_above_the_lowest_kcal_per_mol": 0.00}
{"conformer": "2", "shape": "C1-C2-C3-C4 -2°; C5-C6-O7-C8 146°; C6-O7-C8-C9 -27°", "energy_above_the_lowest_kcal_per_mol": 2.71}
{"conformer": "3", "shape": "C1-C2-C3-C4 179°; C5-C6-O7-C8 -143°; C6-O7-C8-C9 26°", "energy_above_the_lowest_kcal_per_mol": 3.05}